## Geometry and vibrations, computed (isolated molecules, Å, at the energy minimum)

### CSCN(C)/C=C/C1CC1, C8H15NS

25
CSCN(C)/C=C/C1CC1
C 0.87 -0.14 -0.10
H 0.73 -2.67 0.18
C 0.73 2.12 0.92
H -3.01 -1.94 0.48
H 1.57 0.17 -2.66
H 1.58 2.78 1.01
H 0.69 1.63 -1.22
H 0.56 2.05 3.14
C 0.83 -0.61 -2.47
H -1.46 -2.11 1.31
C 0.46 -2.39 -0.84
H -1.47 2.41 0.82
N 0.98 -1.08 -1.11
H 0.93 -0.57 0.90
H 0.90 -3.10 -1.53
S -1.34 -2.63 -1.04
H -0.17 -0.20 -2.66
H -0.58 3.76 1.68
H 1.01 -1.44 -3.15
C 0.75 1.19 -0.24
C -0.58 2.73 1.35
H -0.35 0.73 2.28
H -1.78 -0.67 0.32
C 0.10 1.71 2.22
C -1.94 -1.74 0.41

Harmonic vibrations (cm^-1): 36, 52, 70, 126, 144, 154, 183, 229, 234, 278, 303, 363, 427, 477, 520, 574, 676, 748, 783, 806, 827, 849, 876, 892, 935, 974, 979, 1017, 1030, 1048, 1076, 1094, 1129, 1142, 1149, 1203, 1214, 1231, 1249, 1310, 1331, 1358, 1369, 1405, 1415, 1453, 1467, 1470, 1475, 1493, 1495, 1513, 1519, 1707, 3002, 3041, 3053, 3089, 3116, 3130, 3131, 3136, 3142, 3147, 3149, 3160, 3172, 3228, 3241
Zero-point energy: 137.0 kcal/mol
Entropy at 298.15 K (vibrations below 60 cm^-1 counted as 60): 455.8 J/(mol K)
Rotational constants (GHz): 1.760, 0.632, 0.519

### CSCN(C)/C=C\C1CC1, C8H15NS

25
CSCN(C)/C=C\C1CC1
H -0.08 -1.78 -3.65
C 0.14 1.08 -0.38
C -1.17 -0.12 1.48
C 2.13 0.41 -1.57
H 0.04 1.82 -1.16
H 1.47 0.00 1.67
H 3.20 0.45 -1.39
H -3.36 0.17 1.38
H 0.11 -0.02 -3.66
S 1.88 -1.16 -2.48
H -2.86 -1.40 2.15
C 0.18 -0.91 -3.05
H -1.84 1.43 2.92
C -2.59 -0.39 1.89
N 1.43 0.55 -0.33
C -0.93 0.86 0.40
H -1.34 -0.14 3.70
H 2.92 -0.40 0.74
C 1.83 -0.36 0.71
H -1.77 1.51 0.19
H -0.51 -0.98 1.52
C -1.69 0.36 2.82
H 1.46 -1.38 0.55
H 1.85 1.23 -2.23
H -0.50 -0.84 -2.21

Harmonic vibrations (cm^-1): 23, 37, 38, 101, 144, 168, 178, 218, 272, 298, 317, 326, 422, 448, 552, 676, 715, 746, 749, 764, 810, 830, 891, 897, 921, 951, 968, 979, 1016, 1048, 1073, 1076, 1135, 1147, 1152, 1205, 1215, 1226, 1278, 1306, 1319, 1355, 1361, 1426, 1454, 1461, 1472, 1476, 1484, 1492, 1498, 1512, 1530, 1708, 3008, 3043, 3048, 3082, 3111, 3133, 3139, 3141, 3142, 3146, 3150, 3162, 3212, 3228, 3243
Zero-point energy: 137.0 kcal/mol
Entropy at 298.15 K (vibrations below 60 cm^-1 counted as 60): 457.2 J/(mol K)
Rotational constants (GHz): 2.158, 0.544, 0.500

### CSCN(C)/C=C/[C@H]1CO1, C7H13NOS

23
CSCN(C)/C=C/[C@H]1CO1
H -0.84 -2.02 -0.52
N -0.23 0.96 -1.00
C 1.29 0.08 0.68
C 1.50 -0.37 2.08
H 1.84 0.33 4.16
H -0.77 0.35 0.91
H 0.45 1.50 -2.88
H 1.17 0.01 -2.27
C 0.08 0.44 0.24
H 2.17 0.10 0.05
H 2.19 -1.19 2.21
H -2.54 -1.65 -0.19
H 1.67 1.57 -1.59
H -2.12 -2.94 -1.32
H 0.99 1.53 3.05
C 1.30 0.51 3.23
H -2.26 0.83 -0.68
O 0.33 -0.48 2.90
C -1.83 -1.96 -0.95
C 0.83 1.00 -1.99
H -1.79 1.50 -2.25
S -1.87 -0.84 -2.36
C -1.56 0.74 -1.50

Harmonic vibrations (cm^-1): 32, 52, 70, 127, 138, 153, 182, 212, 226, 282, 302, 407, 429, 473, 539, 622, 681, 749, 789, 811, 861, 890, 914, 975, 977, 985, 1017, 1063, 1099, 1105, 1148, 1160, 1178, 1218, 1244, 1280, 1313, 1323, 1361, 1377, 1413, 1432, 1454, 1468, 1476, 1492, 1494, 1519, 1522, 1707, 3006, 3045, 3054, 3089, 3106, 3116, 3123, 3133, 3135, 3151, 3176, 3194, 3205
Zero-point energy: 121.9 kcal/mol
Entropy at 298.15 K (vibrations below 60 cm^-1 counted as 60): 454.0 J/(mol K)
Rotational constants (GHz): 2.019, 0.576, 0.496

### CSCN(C)/C=C\[C@H]1CO1, C7H13NOS

23
CSCN(C)/C=C\[C@H]1CO1
H -1.97 -3.60 0.40
C -0.86 -1.93 -0.50
H 2.04 1.52 2.36
C 2.43 1.12 1.42
C 0.33 2.37 0.13
H -0.95 -4.07 -1.05
N -0.37 1.18 -0.26
H 0.03 2.65 1.14
H -1.40 -1.47 1.56
C -1.42 -3.28 -0.48
H -0.32 1.69 -2.26
S 2.15 2.28 0.08
H 0.08 3.18 -0.55
H -1.07 0.13 -1.91
O -2.05 -2.27 -1.25
H 1.96 0.16 1.21
C -0.73 0.29 0.72
H 3.50 0.99 1.52
C -1.00 -1.03 0.66
H -0.00 -1.78 -1.15
C -0.25 0.79 -1.64
H -0.84 0.76 1.69
H 0.71 0.31 -1.87

Harmonic vibrations (cm^-1): 28, 42, 45, 92, 139, 172, 182, 217, 259, 312, 336, 349, 433, 454, 562, 685, 722, 734, 754, 797, 819, 891, 899, 960, 961, 978, 1016, 1073, 1101, 1126, 1149, 1161, 1182, 1218, 1271, 1290, 1303, 1319, 1361, 1379, 1429, 1460, 1469, 1477, 1492, 1495, 1503, 1527, 1536, 1692, 3019, 3043, 3050, 3092, 3103, 3113, 3133, 3141, 3149, 3154, 3163, 3185, 3196
Zero-point energy: 122.1 kcal/mol
Entropy at 298.15 K (vibrations below 60 cm^-1 counted as 60): 454.7 J/(mol K)
Rotational constants (GHz): 2.451, 0.525, 0.491

### CSCN(C)/C=C/CCO, C7H15NOS

25
CSCN(C)/C=C/CCO
C -0.42 2.44 0.32
H 3.66 0.11 1.94
H 2.17 1.21 -1.43
H -3.38 -1.60 -0.08
H 0.71 -0.42 -1.06
C 0.05 0.19 -0.45
H -2.52 -1.71 -1.61
H -1.60 0.21 0.86
C -0.95 -0.39 0.23
C 1.72 1.90 -0.71
H -0.45 -2.35 -0.41
N 0.35 1.54 -0.51
H -1.48 2.32 0.08
H -0.28 2.24 1.39
S 2.80 1.97 0.76
H -2.25 -3.96 -1.07
H -1.32 -2.31 1.11
C -2.57 -2.11 -0.60
H -0.13 3.46 0.11
H 2.00 -0.22 1.40
C 2.96 0.21 1.11
H 1.77 2.91 -1.13
C -1.26 -1.85 0.12
O -2.93 -3.48 -0.60
H 3.36 -0.32 0.25

Harmonic vibrations (cm^-1): 34, 48, 62, 92, 101, 148, 182, 195, 218, 254, 270, 294, 316, 357, 431, 463, 476, 615, 678, 749, 785, 808, 877, 892, 966, 979, 999, 1023, 1045, 1088, 1097, 1112, 1149, 1168, 1216, 1264, 1294, 1310, 1321, 1332, 1360, 1376, 1401, 1409, 1422, 1454, 1468, 1477, 1488, 1492, 1495, 1519, 1520, 1709, 3004, 3016, 3019, 3043, 3053, 3065, 3088, 3102, 3115, 3132, 3133, 3146, 3151, 3173, 3844
Zero-point energy: 136.4 kcal/mol
Entropy at 298.15 K (vibrations below 60 cm^-1 counted as 60): 477.9 J/(mol K)
Rotational constants (GHz): 2.327, 0.414, 0.374

### CSCN(C)/C=C/N, C5H12N2S

20
CSCN(C)/C=C/N
N 1.14 -0.29 -0.41
H -1.08 2.10 2.64
H -1.10 -0.30 -2.01
H -2.71 -2.00 -1.73
H 0.59 1.35 -1.64
H -0.16 -1.54 0.64
H -2.30 -2.25 -0.16
C -1.12 -0.90 -1.12
H 2.31 0.90 -1.64
H 2.70 0.58 0.63
H -1.33 0.88 1.37
H 1.14 -0.12 -2.48
C -0.63 1.26 2.11
N -2.36 -1.56 -0.89
C -0.09 -0.94 -0.26
H -0.39 0.49 2.83
C 1.65 0.33 0.78
S 0.88 1.89 1.33
H 1.58 -0.38 1.61
C 1.29 0.51 -1.61

Harmonic vibrations (cm^-1): 48, 76, 134, 167, 186, 201, 235, 271, 283, 309, 386, 451, 504, 572, 672, 747, 760, 815, 879, 896, 926, 978, 1013, 1069, 1105, 1151, 1185, 1212, 1278, 1308, 1338, 1358, 1394, 1398, 1449, 1464, 1475, 1493, 1496, 1521, 1658, 1732, 2988, 3042, 3050, 3083, 3116, 3127, 3132, 3143, 3152, 3207, 3530, 3625
Zero-point energy: 108.3 kcal/mol
Entropy at 298.15 K (vibrations below 60 cm^-1 counted as 60): 416.6 J/(mol K)
Rotational constants (GHz): 2.342, 1.090, 0.845